**Effects of one substituent (calculated, gas phase, 298.15 K, ±0.5 kcal/mol)**

**Addition of hydrogen cyanide to the carbonyl group with C#N**

substituent     molecule          product               reaction enthalpy (kcal/mol)
methyl          CC(C=O)CO         CC(CO)C(O)C#N         -14.3
carboxymethyl   O=CC(CO)CC(=O)O   N#CC(O)C(CO)CC(=O)O   -12.9
2-hydroxyethyl  O=CC(CO)CCO       N#CC(O)C(CO)CCO       -14.4
dimethylamino   CN(C)C(C=O)CO     CN(C)C(CO)C(O)C#N     -14.8
H               O=CCCO            N#CC(O)CCO            -14.0
chloro          O=CC(Cl)CO        N#CC(O)C(Cl)CO        -13.8
fluoro          O=CC(F)CO         N#CC(O)C(F)CO         -15.6
4-pyridyl       O=CC(CO)c1ccncc1  N#CC(O)C(CO)c1ccncc1  -13.0

**Bond dissociation enthalpy**

substituent     molecule                    product                              bond dissociation enthalpy (kcal/mol)
methoxymethyl   COCCC(O)(OC)N(C)C           COCCC([O])(O)N(C)C + [CH3]           82.7
nitro           COC(O)(C[N+](=O)[O-])N(C)C  [CH3] + CN(C)C([O])(O)C[N+](=O)[O-]  84.7
H               COC(C)(O)N(C)C              [CH3] + CN(C)C(C)([O])O              83.0
vinyl           C=CCC(O)(OC)N(C)C           C=CCC([O])(O)N(C)C + [CH3]           84.0
2-hydroxyethyl  COC(O)(CCCO)N(C)C           [CH3] + CN(C)C([O])(O)CCCO           80.2
chloro          COC(O)(CCl)N(C)C            [CH3] + CN(C)C([O])(O)CCl            80.4

substituent      molecule                             product                                     bond dissociation enthalpy (kcal/mol)
carboxy          O=C(O)C(O)C(=O)OC[N+](=O)[O-]        O=C(O)[CH]C(=O)OC[N+](=O)[O-] + [OH]        87.2
formyl           O=CC(O)C(=O)OC[N+](=O)[O-]           O=C[CH]C(=O)OC[N+](=O)[O-] + [OH]           85.6
benzyl           O=C(OC[N+](=O)[O-])C(O)Cc1ccccc1     O=C([CH]Cc1ccccc1)OC[N+](=O)[O-] + [OH]     89.3
carbamoyl        NC(=O)C(O)C(=O)OC[N+](=O)[O-]        NC(=O)[CH]C(=O)OC[N+](=O)[O-] + [OH]        88.1
cyano            N#CC(O)C(=O)OC[N+](=O)[O-]           N#C[CH]C(=O)OC[N+](=O)[O-] + [OH]           81.6
methyl           CC(O)C(=O)OC[N+](=O)[O-]             C[CH]C(=O)OC[N+](=O)[O-] + [OH]             88.2
acetamido        CC(=O)NC(O)C(=O)OC[N+](=O)[O-]       CC(=O)N[CH]C(=O)OC[N+](=O)[O-] + [OH]       80.7
hydroxymethyl    O=C(OC[N+](=O)[O-])C(O)CO            O=C([CH]CO)OC[N+](=O)[O-] + [OH]            91.2
acetoxy          CC(=O)OC(O)C(=O)OC[N+](=O)[O-]       CC(=O)O[CH]C(=O)OC[N+](=O)[O-] + [OH]       91.2
nitro            O=C(OC[N+](=O)[O-])C(O)[N+](=O)[O-]  O=C([CH][N+](=O)[O-])OC[N+](=O)[O-] + [OH]  96.0
aminomethyl      NCC(O)C(=O)OC[N+](=O)[O-]            NC[CH]C(=O)OC[N+](=O)[O-] + [OH]            91.7
H                O=C(CO)OC[N+](=O)[O-]                [CH2]C(=O)OC[N+](=O)[O-] + [OH]             89.8
isopropyl        CC(C)C(O)C(=O)OC[N+](=O)[O-]         CC(C)[CH]C(=O)OC[N+](=O)[O-] + [OH]         89.5
mercapto         O=C(OC[N+](=O)[O-])C(O)S             O=C([CH]S)OC[N+](=O)[O-] + [OH]             78.6
ethyl            CCC(O)C(=O)OC[N+](=O)[O-]            CC[CH]C(=O)OC[N+](=O)[O-] + [OH]            89.0
tert-butyl       CC(C)(C)C(O)C(=O)OC[N+](=O)[O-]      CC(C)(C)[CH]C(=O)OC[N+](=O)[O-] + [OH]      89.3
trifluoromethyl  O=C(OC[N+](=O)[O-])C(O)C(F)(F)F      O=C([CH]C(F)(F)F)OC[N+](=O)[O-] + [OH]      92.7
chloro           O=C(OC[N+](=O)[O-])C(O)Cl            O=C([CH]Cl)OC[N+](=O)[O-] + [OH]            89.4
bromo            O=C(OC[N+](=O)[O-])C(O)Br            O=C([CH]Br)OC[N+](=O)[O-] + [OH]            90.4
phenyl           O=C(OC[N+](=O)[O-])C(O)c1ccccc1      O=C([CH]c1ccccc1)OC[N+](=O)[O-] + [OH]      78.1